Acidities (calculated, gas phase, 298.15 K, machine-learned potential, ±2 kJ/mol)

**N#Cc1cccc(NC(=O)CC=O)c1**

ion formed,atom,deprotonation enthalpy (kJ/mol)
N#Cc1cccc(NC(=O)[CH-]C=O)c1,C,1348.3
N#Cc1cccc([N-]C(=O)CC=O)c1,N,1388.0

**CC(C)(C)CNCC=O**

ion formed,atom,deprotonation enthalpy (kJ/mol)
CC(C)(C)CN[CH-]C=O,C,1506.7
CC(C)(C)C[N-]CC=O,N,1566.6

**O=P(O)(O)c1cccc(CCc2ccccc2)c1**

ion formed,atom,deprotonation enthalpy (kJ/mol)
O=P([O-])(O)c1cccc(CCc2ccccc2)c1,O,1372.0

**CCc1ccccc1CN**

ion formed,atom,deprotonation enthalpy (kJ/mol)
CCc1ccccc1C[NH-],N,1628.8

**NCCOC(=O)CCO**

ion formed,atom,deprotonation enthalpy (kJ/mol)
NCCOC(=O)[CH-]CO,C,1513.6
NCCOC(=O)CC[O-],O,1514.4
[NH-]CCOC(=O)CCO,N,1619.3

**Fc1cc(C(F)(F)F)n[nH]1**

ion formed,atom,deprotonation enthalpy (kJ/mol)
Fc1cc(C(F)(F)F)n[n-]1,N,1381.6

**CCCC(=S)c1ccc(N)cc1**

ion formed,atom,deprotonation enthalpy (kJ/mol)
CCCC(=S)c1ccc([NH-])cc1,N,1432.2

**NN1CC(Br)CC1=O**

ion formed,atom,deprotonation enthalpy (kJ/mol)
[NH-]N1CC(Br)CC1=O,N,1535.1

**Nc1c[nH]c2cc(F)ccc12**

ion formed,atom,deprotonation enthalpy (kJ/mol)
Nc1c[n-]c2cc(F)ccc12,N,1455.4
[NH-]c1c[nH]c2cc(F)ccc12,N,1547.3

**CC(CC(=O)O)O[N+](=O)[O-]**

ion formed,atom,deprotonation enthalpy (kJ/mol)
CC(CC(=O)[O-])O[N+](=O)[O-],O,1394.8

**CNc1cccnc1F**

ion formed,atom,deprotonation enthalpy (kJ/mol)
C[N-]c1cccnc1F,N,1497.6